Deprotonation enthalpy by substituent, computed (gas phase, 298.15 K, ±2 kJ/mol)

substituent    molecule              product                  deprotonation enthalpy (kJ/mol)
cyclopropyl    O=C(O)C1CCN(C2CC2)C1  O=C(O)[C-]1CCN(C2CC2)C1  1534.4
chloro         O=C(O)C1CCN(Cl)C1     O=C(O)[C-]1CCN(Cl)C1     1505.0
mercapto       O=C(O)C1CCN(S)C1      O=C(O)[C-]1CCN(S)C1      1515.3
ethyl          CCN1CCC(C(=O)O)C1     CCN1CC[C-](C(=O)O)C1     1539.1
hydroxymethyl  O=C(O)C1CCN(CO)C1     O=C(O)[C-]1CCN(CO)C1     1521.7
ethynyl        C#CN1CCC(C(=O)O)C1    C#CN1CC[C-](C(=O)O)C1    1507.1
fluoro         O=C(O)C1CCN(F)C1      O=C(O)[C-]1CCN(F)C1      1513.1
bromo          O=C(O)C1CCN(Br)C1     O=C(O)[C-]1CCN(Br)C1     1498.6